## Enthalpies of isomers (computed, isolated molecules, 298.15 K)

### C15H13F (±1.1 kJ/mol)

{"isomer": "Fc1ccc([C@H]2C[C@H]2c2ccccc2)cc1", "enthalpy_above_the_lowest_of_these_kj_per_mol": 1.1}
{"isomer": "Fc1ccc([C@H]2C[C@@H]2c2ccccc2)cc1", "enthalpy_above_the_lowest_of_these_kj_per_mol": 0.0}

### C10H13FO6 (±1.1 kJ/mol)

{"isomer": "CCC(=O)O[C@]1(C(=O)OC)[C@@H](C(C)=O)[C@]1(O)F", "enthalpy_above_the_lowest_of_these_kj_per_mol": 7.2}
{"isomer": "CCC(=O)O[C@]1(C(=O)OC)[C@H](C(C)=O)[C@]1(O)F", "enthalpy_above_the_lowest_of_these_kj_per_mol": 17.7}
{"isomer": "CCC(=O)O[C@]1(C(=O)OC)[C@H](C(C)=O)[C@@]1(O)F", "enthalpy_above_the_lowest_of_these_kj_per_mol": 0.0}
{"isomer": "CCC(=O)O[C@]1(C(=O)OC)[C@@H](C(C)=O)[C@@]1(O)F", "enthalpy_above_the_lowest_of_these_kj_per_mol": 17.7}

### C12H16N2O3 (±1.1 kJ/mol)

{"isomer": "O=C(Nc1ccon1)[C@H]1CCC[C@H]2OCC[C@@H]21", "enthalpy_above_the_lowest_of_these_kj_per_mol": 7.9}
{"isomer": "O=C(Nc1ccon1)[C@H]1CCC[C@@H]2OCC[C@@H]21", "enthalpy_above_the_lowest_of_these_kj_per_mol": 0.0}
{"isomer": "O=C(Nc1ccon1)[C@H]1CCC[C@H]2OCC[C@H]21", "enthalpy_above_the_lowest_of_these_kj_per_mol": 7.5}
{"isomer": "O=C(Nc1ccon1)[C@H]1CCC[C@@H]2OCC[C@H]21", "enthalpy_above_the_lowest_of_these_kj_per_mol": 16.7}

### C6H12N2O (±0.8 kJ/mol)

{"isomer": "NCC/C=C/C(=O)CN", "enthalpy_above_the_lowest_of_these_kj_per_mol": 0.0}
{"isomer": "NCC/C=C\\C(=O)CN", "enthalpy_above_the_lowest_of_these_kj_per_mol": 8.4}

### C8H15BN4O4S (±3 kJ/mol)

{"isomer": "CC[C@H](B(O)O)[C@@](C)(CC(N)=O)Sc1nnno1", "enthalpy_above_the_lowest_of_these_kj_per_mol": 59.9}
{"isomer": "O=S(=O)(NC1CCCCC1)c1n[nH]nc1B(O)O", "enthalpy_above_the_lowest_of_these_kj_per_mol": 0.0}
{"isomer": "C[C@H](n1cncn1)[C@]1(B(O)O)CCO[C@H](NO)S1", "enthalpy_above_the_lowest_of_these_kj_per_mol": 140.3}

### C16H29NO2 (±3 kJ/mol)

{"isomer": "C1CCC(CO[C@H]2CCNC[C@@H]3COCC[C@H]32)CC1", "enthalpy_above_the_lowest_of_these_kj_per_mol": 27.0}
{"isomer": "CC(C)(C)[C@H]1CO[C@]23NCOC[C@@H]2CCCCC[C@H]13", "enthalpy_above_the_lowest_of_these_kj_per_mol": 0.0}
{"isomer": "CCOC[C@@H]1CC[C@H](/C=C/[C@H]2C[C@@H](N)CCO2)CC1", "enthalpy_above_the_lowest_of_these_kj_per_mol": 51.7}
{"isomer": "CN[C@H]1[C@H]([C@@H](C(=O)C2CC2)C(C)(C)C)CC[C@@H]1OC", "enthalpy_above_the_lowest_of_these_kj_per_mol": 90.0}